## Enthalpies of isomers (computed, gas phase, 298.15 K)

### C4H9NO4S (±0.5 kcal/mol)

isomer: enthalpy above the lowest of these (kcal/mol)
C[C@H](CS(C)(=O)=O)[N+](=O)[O-]: 46.2
NS(=O)(=O)C1COCOC1: 0.0

### C10H15F (±0.2 kcal/mol)

FC[C@H]1CCC=C[C@@H]1C1CC1: 0.0
FC[C@H]1CCC=C[C@H]1C1CC1: 0.4

### C13H19N3O4 (±0.3 kcal/mol)

C#C[C@H](CO)[C@@]12C[C@H](NC(C)=O)C[C@]1([N+](=O)[O-])CCN2: 0.0
C#C[C@H](CO)[C@]12C[C@@H](NC(C)=O)C[C@]1([N+](=O)[O-])CCN2: 18.1
C#C[C@H](CO)[C@]12C[C@@H](NC(C)=O)C[C@@]1([N+](=O)[O-])CCN2: 1.3
C#C[C@H](CO)[C@]12C[C@H](NC(C)=O)C[C@]1([N+](=O)[O-])CCN2: 15.4

### C11H15F2NO2 (±0.3 kcal/mol)

CC[C@H]1CCC[C@@H](C(F)(F)C(=O)O)[C@H]1C#N: 0.0
CC[C@H]1CCC[C@@H](C(F)(F)C(=O)O)[C@@H]1C#N: 1.1
CC[C@H]1CCC[C@H](C(F)(F)C(=O)O)[C@H]1C#N: 2.2
CC[C@H]1CCC[C@H](C(F)(F)C(=O)O)[C@@H]1C#N: 2.2

### C15H17N5OS (±0.3 kcal/mol)

C[C@H]1c2ccccc2C[C@H](S)N[C@@H]1NC(=O)c1nccnn1: 4.2
C[C@H]1c2ccccc2C[C@H](S)N[C@H]1NC(=O)c1nccnn1: 0.9
C[C@H]1c2ccccc2C[C@@H](S)N[C@H]1NC(=O)c1nccnn1: 3.6
C[C@H]1c2ccccc2C[C@@H](S)N[C@@H]1NC(=O)c1nccnn1: 0.0

### C7H12O2S (±0.5 kcal/mol)

C#CC[C@H](C)CS(C)(=O)=O: 50.1
COC(=O)[C@H]1CCCCS1: 0.0